# Enthalpies of homolysis, computed (gas phase, 298.15 K, some bonds left out, ±0.5 kcal/mol)

## C=COC(C=C)S(C)=O

bond  radicals formed             enthalpy of homolysis (kcal/mol)
C-H   [CH]=COC(C=C)S(C)=O + [H]   113.7
C-H   [CH]=CC(OC=C)S(C)=O + [H]   111.9
C-H   C=[C]OC(C=C)S(C)=O + [H]    109.8
C-H   C=[C]C(OC=C)S(C)=O + [H]    108.9
C-H   [CH2]S(=O)C(C=C)OC=C + [H]  101.7
C-C   C=CO[CH]S(C)=O + [CH]=C     99.2
C-H   C=CO[C](C=C)S(C)=O + [H]    84.3
C-S   C=COC(C=C)[S]=O + [CH3]     55.4
C-O   C=C[O] + C=C[CH]S(C)=O      49.5
C-S   C=C[CH]OC=C + C[S]=O        35.9

## C=COC(C=C)SC

bond  radicals formed         enthalpy of homolysis (kcal/mol)
C-H   [CH]=COC(C=C)SC + [H]   113.7
C-H   [CH]=CC(OC=C)SC + [H]   111.9
C-H   C=[C]C(OC=C)SC + [H]    110.6
C-H   C=[C]OC(C=C)SC + [H]    108.9
C-O   [CH]=C + C=CC([O])SC    96.1
C-H   [CH2]SC(C=C)OC=C + [H]  95.0
C-C   C=CO[CH]SC + [CH]=C     94.8
C-H   C=CO[C](C=C)SC + [H]    81.4
C-S   C=COC([S])C=C + [CH3]   74.1
C-S   C=C[CH]OC=C + C[S]      57.0
C-O   C=C[O] + C=C[CH]SC      47.5

## C=COC(C=C)[Si](C)(C)C

bond  radicals formed                  enthalpy of homolysis (kcal/mol)
C-H   [CH]=COC(C=C)[Si](C)(C)C + [H]   113.0
C-H   [CH]=CC(OC=C)[Si](C)(C)C + [H]   111.3
C-H   C=[C]OC(C=C)[Si](C)(C)C + [H]    109.0
C-H   C=[C]C(OC=C)[Si](C)(C)C + [H]    107.8
C-H   [CH2][Si](C)(C)C(C=C)OC=C + [H]  101.4
C-C   C=CO[CH][Si](C)(C)C + [CH]=C     94.1
C-Si  C=COC(C=C)[Si](C)C + [CH3]       93.3
C-O   [CH]=C + C=CC([O])[Si](C)(C)C    88.8
C-H   C=CO[C](C=C)[Si](C)(C)C + [H]    81.8
C-Si  C=C[CH]OC=C + C[Si](C)C          71.5
C-O   C=C[O] + C=C[CH][Si](C)(C)C      47.8

## C=COC(C=C)c1ccc(C#N)cc1

bond  radicals formed                   enthalpy of homolysis (kcal/mol)
C-C   C=COC(C=C)c1cc[c]cc1 + [C]#N      133.9
C-H   C=COC(C=C)c1c[c]c(C#N)cc1 + [H]   114.4
C-H   C=COC(C=C)c1[c]cc(C#N)cc1 + [H]   113.4
C-H   [CH]=COC(C=C)c1ccc(C#N)cc1 + [H]  112.5
C-H   [CH]=CC(OC=C)c1ccc(C#N)cc1 + [H]  111.5
C-H   C=[C]OC(C=C)c1ccc(C#N)cc1 + [H]   110.0
C-H   C=[C]C(OC=C)c1ccc(C#N)cc1 + [H]   109.7
C-O   [CH]=C + C=CC([O])c1ccc(C#N)cc1   101.8
C-C   C=C[CH]OC=C + N#Cc1cc[c]cc1       86.6
C-C   C=CO[CH]c1ccc(C#N)cc1 + [CH]=C    85.1
C-H   C=CO[C](C=C)c1ccc(C#N)cc1 + [H]   80.0
C-O   C=C[O] + C=C[CH]c1ccc(C#N)cc1     43.1